One bond to hydrogen stretched or pressed, computed positions (Å) and forces (eV/Å, ±0.009). Atoms in the order of the SMILES, hydrogens last

molecule                       bond    relaxed length (Å)  length (Å)  force on H, away from its neighbour (eV/Å)  energy above the relaxed shape (eV)
C=C[C@H](N/C=C/C#CC)[S@](C)=O  C9–H20  1.089               1.308       -3.938                                      0.531

**C=C[C@H](N/C=C/C#CC)[S@](C)=O**

atom  x (Å)   y (Å)   z (Å)   Fx (eV/Å)  Fy (eV/Å)  Fz (eV/Å)
C1    -0.392  -2.513  1.582   0.000      0.008      -0.006
C2    0.695   -2.363  0.830   -0.002     -0.007     -0.004
C3    0.738   -1.548  -0.429  0.007      -0.014     0.004
N4    -0.448  -0.844  -0.776  -0.017     -0.025     -0.003
C5    -0.801  0.355   -0.215  -0.013     0.023      -0.006
C6    -0.093  1.042   0.704   -0.018     0.024      0.004
C7    -0.507  2.322   1.167   -0.001     -0.019     -0.008
C8    -0.835  3.411   1.579   0.090      0.207      0.099
C9    -1.237  4.726   2.070   2.742      1.656      0.908
S10   1.057   -2.705  -1.843  0.021      0.011      0.006
C11   1.591   -1.449  -3.009  -0.003     -0.010     -0.015
O12   -0.294  -3.135  -2.287  -0.014     0.001      -0.002
H13   -1.320  -2.021  1.325   0.002      0.000      0.001
H14   -0.370  -3.120  2.474   -0.002     0.001      0.002
H15   1.624   -2.853  1.102   -0.001     0.003      -0.001
H16   1.592   -0.863  -0.406  -0.001     -0.003     -0.004
H17   -1.136  -1.389  -1.275  0.014      0.006      0.011
H18   -1.729  0.763   -0.593  0.011      -0.002     0.002
H19   0.813   0.626   1.125   0.007      -0.004     0.005
H20   -0.193  5.415   2.452   -3.156     -2.059     -1.143
H21   -1.913  4.639   2.918   0.160      0.094      0.094
H22   -1.745  5.290   1.289   0.173      0.103      0.048
H23   2.567   -1.072  -2.707  -0.004     0.000      -0.001
H24   0.847   -0.656  -3.035  0.002      0.003      0.001
H25   1.662   -1.940  -3.976  0.003      0.002      0.008